Geometry, calculated (gas phase, Å, at the energy minimum)

32
C12H17NOS
H 1.989 -4.996 0.117
H -1.465 3.111 0.531
O 0.065 2.050 -1.424
C -2.198 1.628 2.971
N -1.957 1.062 0.266
C 1.339 -2.164 -1.628
C 2.267 -2.997 0.850
S -2.940 0.718 1.595
H 1.967 0.494 -1.957
H -0.475 0.089 -1.735
H 2.443 -0.907 1.308
C 0.082 0.694 -1.007
H 2.068 0.860 -0.240
H -2.199 2.701 2.792
H -1.194 3.566 -1.855
C -1.972 2.449 -0.184
H 2.633 -3.315 1.816
C 1.442 -3.520 -1.346
H 0.002 1.096 1.092
C 1.695 -1.205 -0.677
C -0.595 0.547 0.346
C 1.906 -3.941 -0.103
C 2.159 -1.639 0.563
H -1.816 1.949 -2.264
H 0.983 -1.843 -2.600
C 1.539 0.259 -0.982
H -3.008 2.770 -0.285
H -1.190 1.282 3.188
C -1.262 2.533 -1.520
H -2.832 1.418 3.831
H -0.638 -0.501 0.636
H 1.163 -4.248 -2.094

Structure: CSN1CCO[C@@H](Cc2ccccc2)C1

35
C10H12BrF5N4O3
H -1.717 1.185 4.225
C -0.857 -0.465 1.634
N 0.606 0.232 -3.459
C -0.635 -0.608 -0.910
F 3.277 1.216 -4.351
H 0.434 1.253 -5.304
C -1.384 -0.793 4.592
H -3.372 1.442 1.887
O 0.319 -1.349 -0.911
H 1.180 2.181 -3.988
O 0.069 -0.872 4.588
C -1.736 0.216 2.444
H -0.552 1.869 -3.955
N -1.915 0.278 3.830
C -1.273 -0.130 0.327
F 3.049 0.902 -2.209
O -1.230 -0.146 -2.020
H -1.696 -1.735 4.156
H 3.928 -0.414 -3.423
C 0.674 -0.191 5.565
N -2.585 0.880 1.617
H -0.024 -1.078 1.923
H -0.335 -1.598 -3.189
C -0.578 -0.541 -3.235
C 1.779 -0.493 -3.589
F 0.312 1.105 5.587
Br 1.993 -1.427 -5.399
F 1.977 -0.255 5.389
F 0.387 -0.674 6.780
H 1.774 -1.331 -2.900
C 0.413 1.453 -4.229
C 3.080 0.268 -3.406
N -2.315 0.697 0.319
H -1.323 -0.359 -4.006
H -1.724 -0.716 5.620

Structure: CN(COC(=O)c1cc(NCOC(F)(F)F)[nH]n1)[C@@H](Br)C(F)F

41
C18H22O
O 0.033 1.646 1.423
C -3.426 -2.008 0.208
H -1.193 3.121 0.592
H 3.957 0.647 0.195
H -4.289 -0.422 1.338
H -1.263 -5.126 -2.374
C 3.473 1.077 1.078
H 0.560 -0.804 1.052
H 0.080 0.690 -1.798
H 2.108 1.710 -1.227
H 0.480 -3.486 -3.048
H 0.417 -1.204 -2.222
C -1.384 -1.454 -1.039
C -2.507 0.214 0.300
C 2.805 2.391 0.688
H 0.311 3.709 1.322
H 2.030 0.479 2.554
H -4.172 -2.740 0.489
H 2.396 2.862 1.585
C -0.355 -1.893 -1.914
H -3.078 -4.428 -0.859
H 2.923 -0.863 1.856
C -3.489 -0.724 0.677
H -2.573 1.223 0.683
C -2.312 -3.725 -1.159
C -1.304 -4.113 -2.000
H 4.258 1.255 1.815
H 1.705 -0.622 -0.270
H -0.995 3.099 2.350
H 1.208 3.080 -0.616
C 1.685 2.144 -0.316
C -2.380 -2.399 -0.661
C 2.447 0.091 1.623
C 1.313 -0.138 0.629
C -0.315 -3.182 -2.382
H 3.534 3.082 0.265
C -0.478 2.959 1.403
C 0.635 1.165 0.216
C -0.436 0.929 -0.869
H -0.946 1.877 -1.054
C -1.463 -0.119 -0.533

Structure: COC1(Cc2cccc3ccccc23)CCCCC1

26
C7H13BO4S
H 1.799 -1.463 0.455
H -1.901 2.228 1.951
H 3.090 0.058 -0.876
O -2.730 0.613 0.419
C -1.100 -2.142 1.147
H -1.587 -1.269 1.572
H 2.565 2.638 -0.733
C 2.471 0.515 -0.099
C -0.448 0.887 -0.789
H 3.137 0.717 0.741
H -1.770 -2.998 1.182
C 1.889 1.803 -0.606
H 0.250 2.939 -1.223
H -2.839 -0.061 -0.267
O -0.054 -3.031 -1.045
O -1.175 2.098 1.335
O -2.056 -1.573 -1.202
C 0.276 -0.467 -0.719
H -1.028 0.887 -1.718
H -0.166 -2.375 1.649
H 0.729 -0.670 -1.696
C 1.382 -0.463 0.332
B -1.505 1.198 0.368
H 0.966 -0.143 1.290
C 0.597 1.968 -0.894
S -0.793 -1.895 -0.577

Structure: CS(=O)(=O)[C@@H]1CCC=C[C@@H]1B(O)O